## Enthalpies of homolysis, computed (gas phase, 298.15 K, machine-learned potential, ±2 kJ/mol)

### CC=CCC#N

bond  radicals formed     enthalpy of homolysis (kJ/mol)
C-C   [CH3] + [CH]=CCC#N  431.5
C-C   [CH]=CC + [CH2]C#N  395.2
C-C   [CH2]C=CC + [C]#N   443.7
C-H   [CH2]C=CCC#N + [H]  368.3
C-H   C[C]=CCC#N + [H]    456.5
C-H   CC=[C]CC#N + [H]    462.9
C-H   CC=C[CH]C#N + [H]   338.6

### CSc1ccc(Br)c(Cl)c1

bond  radicals formed               enthalpy of homolysis (kJ/mol)
C-S   [CH3] + [S]c1ccc(Br)c(Cl)c1   285.2
C-S   C[S] + Clc1c[c]ccc1Br         364.3
C-Br  CSc1cc[c]c(Cl)c1 + [Br]       344.2
C-Cl  CSc1c[c]c(Br)cc1 + [Cl]       401.8
C-H   [CH2]Sc1ccc(Br)c(Cl)c1 + [H]  395.0
C-H   CSc1[c]cc(Br)c(Cl)c1 + [H]    473.5
C-H   CSc1c[c]c(Br)c(Cl)c1 + [H]    475.8
C-H   CSc1[c]c(Cl)c(Br)cc1 + [H]    475.3

### Nc1nc2ccc(C3CC3)cc2[nH]1

bond  radicals formed                    enthalpy of homolysis (kJ/mol)
C-N   [NH2] + [c]1nc2ccc(C3CC3)cc2[nH]1  465.5
C-C   Nc1nc2cc[c]cc2[nH]1 + [CH]1CC1     470.3
N-H   [NH]c1nc2ccc(C3CC3)cc2[nH]1 + [H]  357.8
C-H   Nc1nc2[c]cc(C3CC3)cc2[nH]1 + [H]   477.8
C-H   Nc1nc2c[c]c(C3CC3)cc2[nH]1 + [H]   470.0
C-H   Nc1nc2ccc([C]3CC3)cc2[nH]1 + [H]   405.1
C-H   Nc1nc2ccc(C3[CH]C3)cc2[nH]1 + [H]  451.3
C-H   Nc1nc2ccc(C3CC3)[c]c2[nH]1 + [H]   472.8
N-H   NC1=Nc2ccc(C3CC3)cc2[N]1 + [H]     356.7